Relaxed molecules: computed positions (Å); atoms in the order of the SMILES, hydrogens last

| atom | x (Å) | y (Å) | z (Å) |
| --- | --- | --- | --- |
| C1 | 2.028 | -0.683 | -2.207 |
| C2 | 0.935 | -1.337 | -1.804 |
| C3 | 0.060 | -0.891 | -0.735 |
| C4 | 0.079 | 0.223 | 0.088 |
| C5 | -1.049 | 0.048 | 0.903 |
| O6 | -1.548 | 0.830 | 1.914 |
| C7 | -0.877 | 1.954 | 2.228 |
| F8 | 0.374 | 1.710 | 2.619 |
| F9 | -1.521 | 2.536 | 3.219 |
| F10 | -0.807 | 2.809 | 1.207 |
| N11 | -1.726 | -1.054 | 0.641 |
| N12 | -1.026 | -1.607 | -0.364 |
| H13 | 2.332 | 0.246 | -1.745 |
| H14 | 2.638 | -1.066 | -3.010 |
| H15 | 0.659 | -2.266 | -2.289 |
| H16 | 0.794 | 1.024 | 0.091 |
| H17 | -1.347 | -2.474 | -0.754 |

Bonds of each atom but hydrogen, with their lengths:
C1: C2 1.336, H13 1.081, H14 1.079
C2: C1 1.336, C3 1.452, H15 1.084
C3: C2 1.452, C4 1.385, N12 1.353
C4: C3 1.385, C5 1.403, H16 1.074
C5: C4 1.403, O6 1.372, N11 1.320
O6: C5 1.372, C7 1.346
C7: O6 1.346, F8 1.333, F9 1.317, F10 1.334
F8: C7 1.333
F9: C7 1.317
F10: C7 1.334
N11: C5 1.320, N12 1.344
N12: C3 1.353, N11 1.344, H17 1.003

Double bond: C1=C2
Aromatic bonds: C3:C4, C3:N12, C4:C5, C5:N11, N11:N12

SMILES: C=Cc1cc(OC(F)(F)F)n[nH]1

| atom | x (Å) | y (Å) | z (Å) |
| --- | --- | --- | --- |
| C1 | 2.804 | -2.248 | 1.614 |
| C2 | 1.769 | -2.009 | 1.046 |
| C3 | 0.545 | -1.656 | 0.333 |
| C4 | 0.345 | -0.139 | 0.310 |
| O5 | 1.484 | 0.529 | -0.150 |
| O6 | 0.017 | 0.238 | 1.616 |
| C7 | -0.772 | 0.212 | -0.657 |
| O8 | -1.076 | 1.595 | -0.440 |
| C9 | -2.018 | 2.106 | -1.241 |
| F10 | -3.184 | 1.460 | -1.136 |
| F11 | -2.208 | 3.367 | -0.903 |
| F12 | -1.671 | 2.060 | -2.530 |
| H13 | 3.702 | -2.484 | 2.130 |
| H14 | -0.316 | -2.119 | 0.812 |
| H15 | 0.608 | -2.019 | -0.694 |
| H16 | 2.218 | 0.252 | 0.410 |
| H17 | -0.155 | 1.185 | 1.602 |
| H18 | -1.654 | -0.390 | -0.440 |
| H19 | -0.442 | 0.062 | -1.683 |

Bonds of each atom but hydrogen, with their lengths:
C1: C2 1.205, H13 1.062
C2: C1 1.205, C3 1.460
C3: C2 1.460, C4 1.530, H14 1.089, H15 1.091
C4: C3 1.530, O5 1.398, O6 1.398, C7 1.519
O5: C4 1.398, H16 0.964
O6: C4 1.398, H17 0.963
C7: C4 1.519, O8 1.433, H18 1.090, H19 1.088
O8: C7 1.433, C9 1.338
C9: O8 1.338, F10 1.337, F11 1.319, F12 1.336
F10: C9 1.337
F11: C9 1.319
F12: C9 1.336

Triple bond: C1#C2

SMILES: C#CCC(O)(O)COC(F)(F)F

| atom | x (Å) | y (Å) | z (Å) |
| --- | --- | --- | --- |
| C1 | 2.233 | 1.314 | -2.601 |
| C2 | 1.941 | 0.882 | -1.515 |
| C3 | 1.515 | 0.348 | -0.223 |
| C4 | 0.000 | 0.251 | -0.145 |
| N5 | -0.600 | -0.701 | -1.083 |
| C6 | -1.159 | -1.502 | -0.130 |
| O7 | -1.849 | -2.485 | -0.175 |
| C8 | -0.577 | -0.620 | 0.997 |
| C9 | -1.616 | 0.016 | 1.878 |
| Cl10 | -0.866 | 1.261 | 2.922 |
| H11 | 2.512 | 1.700 | -3.549 |
| H12 | 1.946 | -0.645 | -0.078 |
| H13 | 1.873 | 0.988 | 0.584 |
| H14 | -0.448 | 1.244 | -0.202 |
| H15 | -0.627 | -0.728 | -2.089 |
| H16 | 0.186 | -1.125 | 1.587 |
| H17 | -2.383 | 0.517 | 1.293 |
| H18 | -2.082 | -0.715 | 2.530 |

Bonds of each atom but hydrogen, with their lengths:
C1: C2 1.205, H11 1.061
C2: C1 1.205, C3 1.461
C3: C2 1.461, C4 1.520, H12 1.092, H13 1.090
C4: C3 1.520, N5 1.465, C8 1.548, H14 1.091
N5: C4 1.465, C6 1.365, H15 1.007
C6: N5 1.365, O7 1.202, C8 1.545
O7: C6 1.202
C8: C4 1.548, C6 1.545, C9 1.503, H16 1.089
C9: C8 1.503, Cl10 1.790, H17 1.087, H18 1.085
Cl10: C9 1.790

Double bond: C6=O7
Triple bond: C1#C2

SMILES: C#CC[C@H]1NC(=O)[C@@H]1CCl